**Calculated reaction enthalpies from bond strengths (gas phase, 298.15 K, bond dissociation enthalpies in kcal/mol, ±0.5 kcal/mol)**

C#CCN(C)C(=O)CC(C)C + S (hydrogen sulfide) → CS (methanethiol) + C#CCN(C)C(=O)CCC; broken C-C in C#CCN(C)C(=O)CC(C)C 88.9, S-H in S (hydrogen sulfide) 90.9; formed C-S in CS (methanethiol) 74.4, C-H in C#CCN(C)C(=O)CCC 99.1; ΔH 179.8 - 173.5 = 6.3 kcal/mol

C=C(C)CS(C)(=O)=O + C (methane) → CCS(C)(=O)=O + C=CC (propene); broken C-C in C=C(C)CS(C)(=O)=O 102.3, C-H in C (methane) 104.7; formed C-C in CCS(C)(=O)=O 93.3, C-H in C=CC (propene) 107.6; ΔH 207.0 - 200.9 = 6.1 kcal/mol

CCC1CCC(C(C)C)C1 + OO (hydrogen peroxide) → O (water) + CC(C)C1CCC(C(C)O)C1; broken H-C in CCC1CCC(C(C)C)C1 98.6, O-O in OO (hydrogen peroxide) 50.1; formed H-O in O (water) 118.6, C-O in CC(C)C1CCC(C(C)O)C1 95.8; ΔH 148.7 - 214.4 = -65.7 kcal/mol